Tautomeric equilibria, calculated (isolated molecules, 298.15 K, ±2 kJ/mol)

tautomer A,tautomer B,ΔH (A to B) (kJ/mol),ΔG (A to B) (kJ/mol)
N#Cc1ccc(C=C(O)CB(O)O)cc1,N#Cc1ccc(CC(O)=CB(O)O)cc1,-13,-13
N#Cc1ccc(CC(=O)CB(O)O)cc1,N#Cc1ccc(CC(O)=CB(O)O)cc1,25,26
CC(O)=C1CCCCC1C=O,CC(=O)C1CCCCC1C=O,-55,-54
CC(O)=C1CCCCC1=CO,CC(=O)C1CCCCC1C=O,-75,-77
C=C(O)C1CCCCC1C=O,CC(=O)C1CCCCC1C=O,-57,-61
CC(=O)C1CCCCC1=CO,CC(=O)C1CCCCC1C=O,-41,-44
O=C(O)c1c[nH]c2c1=CCC(=S)C=2,O=C(O)c1c[nH]c2cc(S)ccc12,-117,-118
O=C(O)C1=CN=C2CC(=S)CC=C12,O=C(O)c1c[nH]c2cc(S)ccc12,-162,-163
O=C(O)C1=CNC2=CC(=S)C=CC21,O=C(O)c1c[nH]c2cc(S)ccc12,-152,-155
O=C(O)c1c[nH]c2c1C=CC(=S)C2,O=C(O)c1c[nH]c2cc(S)ccc12,-82,-84